Conformers of CS[C@H]1CCN(C)C(=O)C1, computed (gas phase, atoms numbered as in the SMILES, hydrogens last, ±0.1 kcal/mol):

conformer: shape | ΔE (kcal/mol)
1: C1-S2-C3-C4 178° | 0.00
2: C1-S2-C3-C4 -61° | 0.66
3: C1-S2-C3-C4 168° | 2.60
4: C1-S2-C3-C4 -72° | 3.02
5: C1-S2-C3-C4 -70° | 3.53